Computed effects of one substituent (isolated molecules, 298.15 K, from a machine-learned potential, ±2 kJ/mol)

Bond dissociation enthalpy

substituent: molecule; product; bond dissociation enthalpy (kJ/mol)
- fluoro: NC(C(=O)O)C(=O)OCF; NC([C]=O)C(=O)O + [O]CF; 395.8
- nitro: NC(C(=O)O)C(=O)OC[N+](=O)[O-]; NC([C]=O)C(=O)O + [O]C[N+](=O)[O-]; 413.7
- H: COC(=O)C(N)C(=O)O; C[O] + NC([C]=O)C(=O)O; 421.9
- carboxy: NC(C(=O)O)C(=O)OCC(=O)O; NC([C]=O)C(=O)O + [O]CC(=O)O; 428.2
- aminomethyl: NCCOC(=O)C(N)C(=O)O; NCC[O] + NC([C]=O)C(=O)O; 430.2
- cyclopropyl: NC(C(=O)O)C(=O)OCC1CC1; NC([C]=O)C(=O)O + [O]CC1CC1; 422.4
- chloro: NC(C(=O)O)C(=O)OCCl; NC([C]=O)C(=O)O + [O]CCl; 398.6
- benzyl: NC(C(=O)O)C(=O)OCCc1ccccc1; NC([C]=O)C(=O)O + [O]CCc1ccccc1; 424.2
- acetyl: CC(=O)COC(=O)C(N)C(=O)O; CC(=O)C[O] + NC([C]=O)C(=O)O; 419.2
- tert-butyl: CC(C)(C)COC(=O)C(N)C(=O)O; CC(C)(C)C[O] + NC([C]=O)C(=O)O; 422.2
- methylthio: CSCOC(=O)C(N)C(=O)O; CSC[O] + NC([C]=O)C(=O)O; 411.7
- trifluoromethyl: NC(C(=O)O)C(=O)OCC(F)(F)F; NC([C]=O)C(=O)O + [O]CC(F)(F)F; 417.1
- methylsulfonyl: CS(=O)(=O)COC(=O)C(N)C(=O)O; CS(=O)(=O)C[O] + NC([C]=O)C(=O)O; 423.9
- dimethylamino: CN(C)COC(=O)C(N)C(=O)O; CN(C)C[O] + NC([C]=O)C(=O)O; 428.2
- acetamido: CC(=O)NCOC(=O)C(N)C(=O)O; CC(=O)NC[O] + NC([C]=O)C(=O)O; 423.0
- cyano: N#CCOC(=O)C(N)C(=O)O; N#CC[O] + NC([C]=O)C(=O)O; 419.5
- acetoxy: CC(=O)OCOC(=O)C(N)C(=O)O; CC(=O)OC[O] + NC([C]=O)C(=O)O; 409.7
- isopropyl: CC(C)COC(=O)C(N)C(=O)O; CC(C)C[O] + NC([C]=O)C(=O)O; 423.0
- amino: NCOC(=O)C(N)C(=O)O; NC[O] + NC([C]=O)C(=O)O; 420.3
- ethynyl: C#CCOC(=O)C(N)C(=O)O; C#CC[O] + NC([C]=O)C(=O)O; 419.6
- hydroxymethyl: NC(C(=O)O)C(=O)OCCO; NC([C]=O)C(=O)O + [O]CCO; 432.3
- bromo: NC(C(=O)O)C(=O)OCBr; NC([C]=O)C(=O)O + [O]CBr; 403.5
- carbamoyl: NC(=O)COC(=O)C(N)C(=O)O; NC(=O)C[O] + NC([C]=O)C(=O)O; 428.9
- methoxycarbonyl: COC(=O)COC(=O)C(N)C(=O)O; COC(=O)C[O] + NC([C]=O)C(=O)O; 423.7
- mercapto: NC(C(=O)O)C(=O)OCS; NC([C]=O)C(=O)O + [O]CS; 412.8
- vinyl: C=CCOC(=O)C(N)C(=O)O; C=CC[O] + NC([C]=O)C(=O)O; 424.1
- phenyl: NC(C(=O)O)C(=O)OCc1ccccc1; NC([C]=O)C(=O)O + [O]Cc1ccccc1; 423.9
- hydroxy: NC(C(=O)O)C(=O)OCO; NC([C]=O)C(=O)O + [O]CO; 415.6
- ethyl: CCCOC(=O)C(N)C(=O)O; CCC[O] + NC([C]=O)C(=O)O; 425.6
- formyl: NC(C(=O)O)C(=O)OCC=O; NC([C]=O)C(=O)O + [O]CC=O; 421.6
- methyl: CCOC(=O)C(N)C(=O)O; CC[O] + NC([C]=O)C(=O)O; 423.4
- methoxy: COCOC(=O)C(N)C(=O)O; COC[O] + NC([C]=O)C(=O)O; 410.1

Deprotonation enthalpy

substituent: molecule; product; deprotonation enthalpy (kJ/mol)
- ethynyl: C#CC1CC(=O)N(C(=O)O)C1; C#CC1[CH-]C(=O)N(C(=O)O)C1; 1442.4
- cyclopropyl: O=C(O)N1CC(C2CC2)CC1=O; O=C(O)N1CC(C2CC2)[CH-]C1=O; 1457.0
- methylthio: CSC1CC(=O)N(C(=O)O)C1; CSC1[CH-]C(=O)N(C(=O)O)C1; 1421.9
- fluoro: O=C(O)N1CC(F)CC1=O; O=C(O)N1CC(F)[CH-]C1=O; 1411.4
- carboxy: O=C(O)C1CC(=O)N(C(=O)O)C1; O=C(O)C1[CH-]C(=O)N(C(=O)O)C1; 1433.1
- phenyl: O=C(O)N1CC(c2ccccc2)CC1=O; O=C(O)N1CC(c2ccccc2)[CH-]C1=O; 1443.8
- methoxycarbonyl: COC(=O)C1CC(=O)N(C(=O)O)C1; COC(=O)C1[CH-]C(=O)N(C(=O)O)C1; 1439.3
- cyano: N#CC1CC(=O)N(C(=O)O)C1; N#CC1[CH-]C(=O)N(C(=O)O)C1; 1405.9
- methoxy: COC1CC(=O)N(C(=O)O)C1; COC1[CH-]C(=O)N(C(=O)O)C1; 1435.7
- mercapto: O=C(O)N1CC(S)CC1=O; O=C(O)N1CC(S)[CH-]C1=O; 1421.4
- carbamoyl: NC(=O)C1CC(=O)N(C(=O)O)C1; NC(=O)C1[CH-]C(=O)N(C(=O)O)C1; 1417.9
- formyl: O=CC1CC(=O)N(C(=O)O)C1; O=CC1[CH-]C(=O)N(C(=O)O)C1; 1415.4
- acetoxy: CC(=O)OC1CC(=O)N(C(=O)O)C1; CC(=O)OC1[CH-]C(=O)N(C(=O)O)C1; 1416.9
- ethyl: CCC1CC(=O)N(C(=O)O)C1; CCC1[CH-]C(=O)N(C(=O)O)C1; 1457.8
- amino: NC1CC(=O)N(C(=O)O)C1; NC1[CH-]C(=O)N(C(=O)O)C1; 1445.8
- tert-butyl: CC(C)(C)C1CC(=O)N(C(=O)O)C1; CC(C)(C)C1[CH-]C(=O)N(C(=O)O)C1; 1450.2
- isopropyl: CC(C)C1CC(=O)N(C(=O)O)C1; CC(C)C1[CH-]C(=O)N(C(=O)O)C1; 1456.8
- trifluoromethyl: O=C(O)N1CC(C(F)(F)F)CC1=O; O=C(O)N1CC(C(F)(F)F)[CH-]C1=O; 1416.0
- benzyl: O=C(O)N1CC(Cc2ccccc2)CC1=O; O=C(O)N1CC(Cc2ccccc2)[CH-]C1=O; 1450.2
- hydroxy: O=C(O)N1CC(O)CC1=O; O=C(O)N1CC(O)[CH-]C1=O; 1422.4
- acetamido: CC(=O)NC1CC(=O)N(C(=O)O)C1; CC(=O)NC1[CH-]C(=O)N(C(=O)O)C1; 1427.8
- H: O=C(O)N1CCCC1=O; O=C(O)N1CC[CH-]C1=O; 1463.1
- methyl: CC1CC(=O)N(C(=O)O)C1; CC1[CH-]C(=O)N(C(=O)O)C1; 1459.6
- acetyl: CC(=O)C1CC(=O)N(C(=O)O)C1; CC(=O)C1[CH-]C(=O)N(C(=O)O)C1; 1423.3
- vinyl: C=CC1CC(=O)N(C(=O)O)C1; C=CC1[CH-]C(=O)N(C(=O)O)C1; 1449.4
- aminomethyl: NCC1CC(=O)N(C(=O)O)C1; NCC1[CH-]C(=O)N(C(=O)O)C1; 1443.4
- dimethylamino: CN(C)C1CC(=O)N(C(=O)O)C1; CN(C)C1[CH-]C(=O)N(C(=O)O)C1; 1444.3
- nitro: O=C(O)N1CC([N+](=O)[O-])CC1=O; O=C(O)N1CC([N+](=O)[O-])[CH-]C1=O; 1384.7
- hydroxymethyl: O=C(O)N1CC(CO)CC1=O; O=C(O)N1CC(CO)[CH-]C1=O; 1436.7
- methylsulfonyl: CS(=O)(=O)C1CC(=O)N(C(=O)O)C1; CS(=O)(=O)C1[CH-]C(=O)N(C(=O)O)C1; 1380.7

Proton affinity

substituent: molecule; product; proton affinity (kJ/mol)
- isopropyl: CC(C)c1ccc(N)nn1; CC(C)c1ccc(N)n[nH+]1; 976.7
- ethyl: CCc1ccc(N)nn1; CCc1ccc(N)n[nH+]1; 972.3
- carboxy: Nc1ccc(C(=O)O)nn1; Nc1ccc(C(=O)O)[nH+]n1; 926.1
- ethynyl: C#Cc1ccc(N)nn1; C#Cc1ccc(N)n[nH+]1; 950.8
- chloro: Nc1ccc(Cl)nn1; Nc1ccc(Cl)[nH+]n1; 925.8
- methylsulfonyl: CS(=O)(=O)c1ccc(N)nn1; CS(=O)(=O)c1ccc(N)n[nH+]1; 916.5
- acetamido: CC(=O)Nc1ccc(N)nn1; CC(=O)Nc1ccc(N)n[nH+]1; 973.6
- bromo: Nc1ccc(Br)nn1; Nc1ccc(Br)[nH+]n1; 929.8
- amino: Nc1ccc(N)nn1; Nc1ccc(N)[nH+]n1; 971.9
- carbamoyl: NC(=O)c1ccc(N)nn1; NC(=O)c1ccc(N)n[nH+]1; 929.3
- mercapto: Nc1ccc(S)nn1; Nc1ccc(S)[nH+]n1; 941.1
- benzyl: Nc1ccc(Cc2ccccc2)nn1; Nc1ccc(Cc2ccccc2)[nH+]n1; 986.3
- tert-butyl: CC(C)(C)c1ccc(N)nn1; CC(C)(C)c1ccc(N)n[nH+]1; 983.6
- aminomethyl: NCc1ccc(N)nn1; NCc1ccc(N)n[nH+]1; 994.1
- acetoxy: CC(=O)Oc1ccc(N)nn1; CC(=O)Oc1ccc(N)n[nH+]1; 959.7
- hydroxy: Nc1ccc(O)nn1; Nc1ccc(O)[nH+]n1; 932.5
- methylthio: CSc1ccc(N)nn1; CSc1ccc(N)n[nH+]1; 959.4
- methoxycarbonyl: COC(=O)c1ccc(N)nn1; COC(=O)c1ccc(N)n[nH+]1; 956.3
- hydroxymethyl: Nc1ccc(CO)nn1; Nc1ccc(CO)[nH+]n1; 969.8
- cyclopropyl: Nc1ccc(C2CC2)nn1; Nc1ccc(C2CC2)[nH+]n1; 974.6
- formyl: Nc1ccc(C=O)nn1; Nc1ccc(C=O)[nH+]n1; 920.3
- methoxy: COc1ccc(N)nn1; COc1ccc(N)n[nH+]1; 950.5
- trifluoromethyl: Nc1ccc(C(F)(F)F)nn1; Nc1ccc(C(F)(F)F)[nH+]n1; 907.8
- vinyl: C=Cc1ccc(N)nn1; C=Cc1ccc(N)n[nH+]1; 964.6
- H: Nc1cccnn1; Nc1ccc[nH+]n1; 948.6
- methyl: Cc1ccc(N)nn1; Cc1ccc(N)n[nH+]1; 967.8
- cyano: N#Cc1ccc(N)nn1; N#Cc1ccc(N)n[nH+]1; 891.2
- phenyl: Nc1ccc(-c2ccccc2)nn1; Nc1ccc(-c2ccccc2)[nH+]n1; 975.9
- fluoro: Nc1ccc(F)nn1; Nc1ccc(F)[nH+]n1; 908.7
- dimethylamino: CN(C)c1ccc(N)nn1; CN(C)c1ccc(N)n[nH+]1; 998.7
- acetyl: CC(=O)c1ccc(N)nn1; CC(=O)c1ccc(N)n[nH+]1; 938.0
- nitro: Nc1ccc([N+](=O)[O-])nn1; Nc1ccc([N+](=O)[O-])[nH+]n1; 891.5